Calculated positions (Å), relaxed positions (Å), forces (eV/Å, ±0.009) and work on the way back, half of force times distance (eV), a distorted molecule. Atoms in the order of the SMILES, hydrogens last

COc1ccc([C@H](C=O)/C=C\C(N)=O)cc1:

Positions:
C1 0.486 -3.987 -2.676
O2 -0.074 -2.702 -3.014
C3 -0.376 -1.851 -2.003
C4 -1.034 -0.444 -2.342
C5 -1.283 0.333 -1.482
C6 -0.800 0.115 -0.100
C7 -0.998 1.190 0.966
C8 -2.364 1.715 0.761
O9 -2.836 2.816 0.553
C10 -0.079 2.337 0.775
C11 1.055 2.606 1.292
C12 1.699 1.740 2.400
N13 2.828 2.105 3.084
O14 1.191 0.514 2.702
C15 -0.258 -1.089 0.225
C16 0.100 -2.059 -0.591
H17 0.472 -4.469 -3.510
H18 -0.154 -4.507 -1.926
H19 1.388 -3.859 -2.427
H20 -1.305 -0.582 -3.371
H21 -1.563 1.240 -1.695
H22 -0.858 0.763 1.981
H23 -3.218 0.840 1.093
H24 -0.378 3.003 -0.008
H25 1.588 3.567 1.200
H26 3.163 3.056 2.773
H27 3.323 1.579 3.790
H28 0.209 -1.285 1.181
H29 0.438 -2.941 -0.340

Relaxed positions:
C1 0.441 -3.959 -2.654
O2 -0.170 -2.730 -2.995
C3 -0.352 -1.834 -1.990
C4 -0.968 -0.635 -2.350
C5 -1.194 0.340 -1.395
C6 -0.812 0.143 -0.065
C7 -1.035 1.230 0.973
C8 -2.472 1.692 0.877
O9 -2.821 2.811 0.588
C10 -0.080 2.367 0.774
C11 1.084 2.559 1.404
C12 1.646 1.672 2.453
N13 2.781 2.153 3.031
O14 1.174 0.594 2.777
C15 -0.200 -1.053 0.284
C16 0.033 -2.045 -0.669
H17 0.497 -4.530 -3.574
H18 -0.155 -4.505 -1.921
H19 1.447 -3.802 -2.262
H20 -1.264 -0.491 -3.380
H21 -1.674 1.266 -1.689
H22 -0.893 0.782 1.955
H23 -3.216 0.899 1.072
H24 -0.380 3.098 0.031
H25 1.672 3.429 1.141
H26 3.105 3.084 2.854
H27 3.171 1.637 3.798
H28 0.121 -1.204 1.304
H29 0.512 -2.963 -0.366

Forces:
C1 -7.229 2.255 2.849
O2 -0.852 0.637 0.147
C3 1.158 1.743 2.912
C4 4.230 -15.081 -9.751
C5 0.525 5.117 12.494
C6 -1.123 0.495 -0.773
C7 0.804 0.144 -0.497
C8 -4.923 -1.666 2.542
O9 1.525 -0.674 -0.425
C10 -2.181 -0.540 -2.282
C11 5.079 0.545 4.493
C12 -2.076 -6.398 1.574
N13 -0.608 3.191 -2.351
O14 1.994 5.523 -1.458
C15 1.006 1.983 3.558
C16 -3.575 1.880 -8.967
H17 -0.332 -3.107 -5.076
H18 0.650 0.411 -0.367
H19 6.910 0.869 2.611
H20 -0.269 1.237 -0.488
H21 -2.247 4.871 -1.013
H22 -0.383 0.122 -0.686
H23 2.016 1.651 -1.128
H24 -0.430 0.496 -0.213
H25 -0.424 -0.517 -0.666
H26 -0.033 -1.766 1.057
H27 -0.575 -0.099 -0.383
H28 -0.661 0.804 0.777
H29 2.024 -4.123 1.509

Work:
C1 0.226
O2 0.033
C3 0.048
C4 1.619
C5 0.585
C6 0.000
C7 -0.014
C8 0.432
O9 0.006
C10 -0.006
C11 0.312
C12 0.314
N13 0.153
O14 0.149
C15 0.170
C16 0.483
H17 0.253
H18 -0.001
H19 0.444
H20 0.053
H21 0.185
H22 0.017
H23 0.063
H24 0.020
H25 0.038
H26 0.019
H27 0.039
H28 0.109
H29 0.101

Sum of the work: 5.850 eV. Energy above the relaxed shape: 5.782 eV